## Geometry, computed (gas phase, Å, at the energy minimum)

32
C14H16N2
C -1.77 -2.33 -1.34
H -2.11 -2.03 2.01
C -1.43 -2.02 -0.02
H 4.57 2.41 -0.87
H 0.69 -1.84 -0.34
C -2.36 -2.26 0.98
H -4.33 -2.97 1.47
H -3.26 -3.08 -2.68
C -3.94 -3.08 -0.64
H 2.74 2.54 2.40
H 3.14 2.26 -1.89
H 4.34 2.59 1.64
C -0.91 2.25 -0.15
H 2.60 3.59 0.14
C 3.57 1.99 -0.93
C 2.71 2.51 0.23
H -1.73 2.94 -0.30
C -3.62 -2.79 0.68
C -1.13 0.89 -0.06
N 0.31 2.79 -0.06
C -3.02 -2.85 -1.65
H 0.20 -1.66 1.32
C 3.34 2.16 1.57
H -4.91 -3.49 -0.88
H -2.13 0.47 -0.14
C -0.09 -1.42 0.30
H -1.04 -2.15 -2.13
C -0.02 0.08 0.15
C 1.32 1.94 0.13
H 3.42 1.07 1.68
N 1.21 0.61 0.24
H 3.65 0.91 -0.88
SMILES: CC(C)c1nccc(Cc2ccccc2)n1

25
C9H14N2
H 2.05 1.42 -0.24
H 1.42 1.87 -1.83
C 1.61 -0.27 -1.50
H 3.56 -1.14 -1.16
C -1.49 1.59 2.33
C -1.52 0.07 2.17
C 2.54 -1.25 -0.79
H -2.30 2.06 1.76
N -0.70 -0.93 -1.87
C -1.28 -0.31 0.74
H -2.48 -0.33 2.50
H -0.73 -0.37 2.77
H -3.29 -0.93 0.27
H -1.61 1.87 3.38
C -1.94 -1.09 -1.40
H -2.68 -1.47 -2.10
N -0.04 -0.14 0.27
C 0.20 -0.46 -1.00
H -0.55 1.99 1.97
H 2.23 -2.28 -0.94
H 2.54 -1.05 0.28
H 3.09 1.29 -1.67
C 2.07 1.17 -1.30
H 1.59 -0.51 -2.56
C -2.29 -0.79 -0.09
SMILES: CCc1ccnc(C(C)C)n1

18
C7H8N2O
H -1.71 -1.87 -0.52
C -0.06 1.38 0.89
H -3.32 -1.17 -0.67
O 4.01 -1.18 -0.29
H -0.82 2.03 1.28
C -0.35 0.46 -0.11
H -1.64 0.29 -1.77
C 1.25 1.43 1.36
H -2.45 -1.06 0.86
C 1.83 -0.21 -0.07
C -2.34 -1.04 -0.23
N 0.62 -0.34 -0.59
H -2.35 1.12 -0.38
C -1.72 0.28 -0.68
C 2.86 -1.13 -0.65
N 2.21 0.64 0.89
H 1.53 2.13 2.14
H 2.46 -1.77 -1.45
SMILES: CCc1ccnc(C=O)n1